Electron affinities of radicals (computed, gas phase, 298.15 K, ±0.02 eV)

| radical | anion | electron affinity (eV) |
| --- | --- | --- |
| CS[C](N)C(=O)OCF | CS[C-](N)C(=O)OCF | 1.665 |
| O=C(O)[CH]CC(=NO)c1cccs1 | O=C(O)[CH-]CC(=NO)c1cccs1 | 2.146 |
| [O]N=C(CCC(=O)O)c1cccs1 | O=C(O)CCC(=N[O-])c1cccs1 | 2.217 |
| CC(C)CNC(=O)[CH]C(N)=O | CC(C)CNC(=O)[CH-]C(N)=O | 2.537 |
| NCc1ncccc1[O] | NCc1ncccc1[O-] | 2.698 |
| CC(C)C[N]C(=O)CC(N)=O | CC(C)C[N-]C(=O)CC(N)=O | 3.278 |
| [C]#CCC=NCC(F)(F)F | [C-]#CCC=NCC(F)(F)F | 3.342 |
| CC(C)CNC(=O)CC([NH])=O | CC(C)CNC(=O)CC([NH-])=O | 3.502 |
| [O]C(=O)CCC(=NO)c1cccs1 | O=C([O-])CCC(=NO)c1cccs1 | 3.703 |